Bond lengths and angles, computed (gas phase, atoms numbered as in the SMILES, hydrogens last)

c1cc2c(cn1)CNCC2:

{"bond": "C1:C2", "length_angstrom": 1.386}
{"bond": "C2:C3", "length_angstrom": 1.393}
{"bond": "C3:C4", "length_angstrom": 1.393}
{"bond": "C4:C5", "length_angstrom": 1.394}
{"bond": "C5:N6", "length_angstrom": 1.331}
{"bond": "C4-C7", "length_angstrom": 1.506}
{"bond": "C7-N8", "length_angstrom": 1.456}
{"bond": "N8-C9", "length_angstrom": 1.458}
{"bond": "C9-C10", "length_angstrom": 1.519}
{"bond": "N6:C1", "length_angstrom": 1.338}
{"bond": "C10-C3", "length_angstrom": 1.505}

{"angle": "C2-C1-N6", "value_degrees": 123.5}
{"angle": "C1-C2-C3", "value_degrees": 119.6}
{"angle": "C2-C3-C4", "value_degrees": 117.5}
{"angle": "C2-C3-C10", "value_degrees": 121.7}
{"angle": "C4-C3-C10", "value_degrees": 120.8}
{"angle": "C3-C4-C5", "value_degrees": 118.2}
{"angle": "C3-C4-C7", "value_degrees": 121.3}
{"angle": "C5-C4-C7", "value_degrees": 120.5}
{"angle": "C4-C5-N6", "value_degrees": 124.7}
{"angle": "C5-N6-C1", "value_degrees": 116.5}
{"angle": "C4-C7-N8", "value_degrees": 110.3}
{"angle": "C7-N8-C9", "value_degrees": 110.6}
{"angle": "N8-C9-C10", "value_degrees": 108.2}
{"angle": "C9-C10-C3", "value_degrees": 111.0}

c1cc2c(cn1)COCC2:

{"bond": "C1:C2", "length_angstrom": 1.386}
{"bond": "C2:C3", "length_angstrom": 1.392}
{"bond": "C3:C4", "length_angstrom": 1.392}
{"bond": "C4:C5", "length_angstrom": 1.393}
{"bond": "C5:N6", "length_angstrom": 1.332}
{"bond": "C4-C7", "length_angstrom": 1.507}
{"bond": "C7-O8", "length_angstrom": 1.412}
{"bond": "O8-C9", "length_angstrom": 1.416}
{"bond": "C9-C10", "length_angstrom": 1.518}
{"bond": "N6:C1", "length_angstrom": 1.338}
{"bond": "C10-C3", "length_angstrom": 1.504}

{"angle": "C2-C1-N6", "value_degrees": 123.6}
{"angle": "C1-C2-C3", "value_degrees": 119.4}
{"angle": "C2-C3-C4", "value_degrees": 117.6}
{"angle": "C2-C3-C10", "value_degrees": 122.5}
{"angle": "C4-C3-C10", "value_degrees": 119.9}
{"angle": "C3-C4-C5", "value_degrees": 118.4}
{"angle": "C3-C4-C7", "value_degrees": 120.6}
{"angle": "C5-C4-C7", "value_degrees": 120.9}
{"angle": "C4-C5-N6", "value_degrees": 124.4}
{"angle": "C5-N6-C1", "value_degrees": 116.6}
{"angle": "C4-C7-O8", "value_degrees": 112.6}
{"angle": "C7-O8-C9", "value_degrees": 110.8}
{"angle": "O8-C9-C10", "value_degrees": 110.1}
{"angle": "C9-C10-C3", "value_degrees": 110.1}